Computed conformers of CSc1ccc(N(C)C)c(S(=O)(=O)NCN)c1 (gas phase, atoms numbered as in the SMILES, hydrogens last, machine-learned potential, ±0.4 kJ/mol):

conformer: shape | energy above the lowest (kJ/mol)
1: C1-S2-C3-C4 179°; C5-C6-N7-C8 -91°; C6-C10-S11-O12 165°; C10-S11-N14-C15 63°; S11-N14-C15-N16 160° | 0.00
2: C1-S2-C3-C4 -180°; C5-C6-N7-C8 -91°; C6-C10-S11-O12 -63°; C10-S11-N14-C15 65°; S11-N14-C15-N16 139° | 0.38
3: C1-S2-C3-C4 -77°; C5-C6-N7-C8 -93°; C6-C10-S11-O12 -63°; C10-S11-N14-C15 69°; S11-N14-C15-N16 85° | 1.73
4: C1-S2-C3-C4 178°; C5-C6-N7-C8 -90°; C6-C10-S11-O12 165°; C10-S11-N14-C15 65°; S11-N14-C15-N16 -176° | 2.05
5: C1-S2-C3-C4 -1°; C5-C6-N7-C8 -92°; C6-C10-S11-O12 166°; C10-S11-N14-C15 64°; S11-N14-C15-N16 157° | 3.38